Geometry, calculated (isolated molecules, Å, at the energy minimum)

52
C15H29N5O3
H 1.8966 -0.6864 1.9062
C 0.9593 0.3569 0.3123
H 4.3225 1.4713 -6.5086
H 2.2559 -2.7918 0.9578
N 2.6219 0.1596 -4.3353
H -2.1096 1.8082 2.9348
H -3.0169 -1.0055 4.9739
C 1.4614 0.3984 -3.4953
H -5.7479 0.7910 3.5382
H -4.0396 1.5347 1.9967
C 1.8851 -1.6788 -2.1761
H 4.6249 -0.1618 -5.8869
C -4.7809 0.2820 3.5853
O 0.5850 1.3366 2.9188
H -4.6740 0.7263 5.6772
H 2.6450 0.2910 -1.7405
N 2.5399 -2.2370 -1.0043
C 1.9729 -0.6753 0.8194
H 0.6171 -0.1131 -3.9677
C -0.3594 0.8360 2.3234
H -5.0003 -0.7817 3.7269
C 1.7127 -0.1581 -2.0990
H 0.1210 1.1608 -1.4780
N -2.6896 -0.0106 2.1734
C -4.0678 0.4728 2.2497
H 0.8856 -2.1108 -2.3480
H -1.1399 -0.0079 0.6857
H -0.9059 -0.4926 4.4971
H -1.1118 1.1743 4.9655
C 0.5663 0.2212 -1.1581
H 2.9834 -0.3403 0.5806
C 1.8167 -2.0823 0.2575
C -4.0070 0.7612 4.8140
H 0.9848 2.0520 -4.3057
H 1.3970 1.3431 0.4775
H -4.6422 -0.0193 1.4635
H 0.7501 -2.3418 0.1650
O 1.5972 1.0761 -6.1177
H -3.7058 1.8053 4.7006
H -0.2094 -0.5468 -1.2482
C -1.5926 0.3532 4.4361
C -1.7474 0.7774 2.9587
H 2.4969 -1.9430 -3.0388
H -2.6498 -0.9833 2.4568
H 3.5093 -0.0116 -3.8941
O 1.1858 1.7733 -3.4037
N -2.8193 -0.0259 5.1174
H 3.6811 0.0810 -7.3739
C 3.8988 0.4761 -6.3857
C 2.6080 0.5987 -5.6209
H 2.7050 -3.2198 -1.1712
N -0.2703 0.3069 1.0881

Structure: CC(=O)N[C@H](O)[C@@H]1CNCC[C@H](NC(=O)[C@@H]2CNCCCN2)C1

44
C12H26N2O3Si
C 2.2846 -0.2615 1.1143
C 2.8503 1.3923 -1.3431
H 0.7419 2.6169 1.7980
H 3.7649 1.7528 -0.8668
H -2.2160 0.6772 -0.1324
C 0.5467 -0.8832 -2.5509
C -1.3532 -1.6831 2.8835
C -1.6261 -3.1634 2.8247
N -1.3570 -1.0234 1.7048
H -2.5711 -3.3613 3.3266
H 0.4508 -1.5410 -0.4730
O -2.1943 1.0614 2.4272
C -0.1263 0.5666 -0.7093
C 0.2204 0.4883 -3.1688
H 1.5888 -0.5953 1.8843
N -1.4402 -1.5517 -1.1632
H -3.0365 -0.7196 -1.7741
H 3.1797 0.1140 1.6141
H -1.2948 -2.5093 -1.4710
H -2.1123 0.7231 3.3276
H -0.5150 0.3833 -3.9628
H 0.1963 -1.7111 -3.1671
H 1.6232 -1.0064 -2.4328
H 2.5230 2.1617 -2.0430
H -0.8439 -3.6835 3.3718
H 1.1114 0.9376 -3.6039
H -0.2178 0.6226 2.1679
H 0.1004 2.3455 -1.9967
H 0.9723 3.4584 0.2677
H -1.6592 -1.4671 0.8458
C -0.1145 -0.9114 -1.1662
H -1.2534 2.0377 0.3760
C -0.3519 1.3515 -2.0290
C -1.1796 0.4114 1.6959
C 1.3857 2.6881 0.9220
Si 1.5826 1.0712 0.0002
O -1.1454 -1.1036 3.9447
H -1.4225 1.4986 -2.1770
H 2.3654 3.0359 1.2552
O -2.2359 -0.9968 -2.2258
H 3.1101 0.5016 -1.9140
H -1.6750 -3.5404 1.8056
C -1.2405 0.9514 0.2800
H 2.5841 -1.1360 0.5330

Structure: CC(=O)N[C@H](O)C[C@]1([Si](C)(C)C)CCC[C@@H]1NO

28
C10H9Cl2F3N2O2
H 1.4666 -0.7263 -1.0653
F -3.0511 1.8251 2.3863
H 2.0184 2.5263 -1.1976
N 1.0686 0.1598 -1.3244
O 2.0560 2.0755 -0.3459
H 2.2277 -0.3587 -4.1965
O 0.9298 1.6880 -2.9738
Cl -1.1335 -4.2194 1.1352
H 0.4904 -0.5847 -4.3340
C 0.8839 0.6381 1.0819
C -1.5365 0.1337 1.7399
C 1.3228 -0.5778 -3.6345
C 0.9519 1.2063 -0.3315
H 0.0445 1.7576 -0.5705
C -0.2699 -0.2999 1.3191
N -2.5873 -0.6546 1.9333
H 1.8243 0.1298 1.2890
F -1.4526 2.4109 1.0810
C 1.0944 0.5256 -2.6368
Cl 1.3770 -2.3891 0.7358
H 1.4102 -1.5570 -3.1692
H -3.3109 -2.5856 1.8727
C -0.1397 -1.6839 1.1493
F -1.0460 1.9554 3.1475
H 0.8281 1.4885 1.7546
C -1.7867 1.5939 2.0883
C -2.4450 -1.9558 1.7228
C -1.2354 -2.5216 1.3432

Structure: CC(=O)N[C@H](O)Cc1c(C(F)(F)F)ncc(Cl)c1Cl